(KBr)24 clusters by shape (from a machine-learned potential, ±1.7 kJ/mol), calculated

| shape | neighbours per atom | length × width × height (Å) | energy above the lowest of the shapes tried (kJ/mol) |
| --- | --- | --- | --- |
| block of 2 × 4 × 6 atoms | 4.2 | 16.1 × 9.7 × 3.3 | 81 |
| stack of 4 rings of 12 atoms | 3.5 | 12.0 × 12.0 × 9.6 | 420 |
| block of 3 × 4 × 4 atoms | 4.3 | 9.9 × 9.9 × 6.6 | 0 |
| stack of 8 rings of 6 atoms | 3.8 | 22.2 × 6.5 × 5.6 | 247 |
| stack of 6 rings of 8 atoms | 3.7 | 15.9 × 7.8 × 7.8 | 300 |

Lowest (Å):
atom,x,y,z
K,0.184,0.271,0.272
Br,0.046,0.077,3.362
K,0.108,0.134,6.574
Br,0.150,0.167,9.700
Br,0.044,3.361,0.082
K,0.052,3.321,3.326
Br,0.016,3.336,6.530
K,0.112,3.292,9.733
K,0.093,6.573,0.142
Br,-0.004,6.525,3.344
K,0.051,6.540,6.549
Br,0.049,6.503,9.792
Br,0.130,9.698,0.171
K,0.093,9.727,3.297
Br,0.038,9.783,6.509
K,0.180,9.594,9.599
Br,3.287,0.079,0.067
K,3.289,0.078,3.332
Br,3.297,0.024,6.514
K,3.303,0.123,9.738
K,3.287,3.343,0.073
Br,3.291,3.312,3.307
K,3.300,3.292,6.570
Br,3.301,3.348,9.838
Br,3.281,6.524,0.030
K,3.282,6.572,3.298
Br,3.291,6.554,6.559
K,3.292,6.529,9.792
K,3.283,9.748,0.126
Br,3.281,9.840,3.351
K,3.281,9.788,6.531
Br,3.283,9.794,9.796
K,6.391,0.279,0.262
Br,6.532,0.089,3.351
K,6.486,0.143,6.563
Br,6.455,0.176,9.689
Br,6.530,3.369,0.072
K,6.531,3.333,3.316
Br,6.585,3.346,6.521
K,6.489,3.302,9.724
K,6.469,6.580,0.138
Br,6.568,6.538,3.339
K,6.530,6.552,6.543
Br,6.535,6.514,9.787
Br,6.435,9.706,0.170
K,6.469,9.740,3.295
Br,6.523,9.795,6.508
K,6.387,9.604,9.598

(KBr)9 clusters by shape (±0.017 eV)

| shape | neighbours per atom | length × width × height (Å) | energy above the lowest of the shapes tried (eV) |
| --- | --- | --- | --- |
| block of 2 × 3 × 3 atoms | 3.7 | 6.5 × 6.5 × 3.3 | 0.00 |
| stack of 3 rings of 6 atoms | 3.3 | 6.4 × 6.4 × 5.7 | 0.42 |

Lowest (Å):
K 0.182 0.188 0.185
Br -0.059 0.042 3.288
K 0.177 0.186 6.393
Br -0.055 3.294 0.039
K 0.028 3.294 3.290
Br -0.053 3.292 6.539
K 0.202 6.396 0.189
Br -0.040 6.547 3.292
K 0.198 6.395 6.397
Br 3.243 0.128 0.131
K 3.221 0.097 3.289
Br 3.238 0.125 6.448
K 3.226 3.286 0.096
Br 3.259 3.288 3.288
K 3.227 3.283 6.481
Br 3.263 6.444 0.135
K 3.239 6.480 3.293
Br 3.259 6.441 6.452

(KF)14 clusters by shape (from a machine-learned potential, ±0.4 kcal/mol)

| shape | neighbours per atom | length × width × height (Å) | energy above the lowest of the shapes tried (kcal/mol) |
| --- | --- | --- | --- |
| block of 2 × 2 × 7 atoms | 3.7 | 15.1 × 2.7 × 2.7 | 0.0 |
| hollow cage | 3.0 | 8.5 × 8.2 × 6.4 | 31.0 |

Lowest (Å):
F (0.77, 2.71, 7.25); K (1.62, 0.44, 7.57); K (-1.57, 2.00, 7.38); F (-0.72, -0.28, 7.66); K (0.83, 2.55, 4.75); F (1.61, 0.11, 5.11); F (-1.59, 1.66, 4.91); F (0.76, 2.12, 2.27); K (-1.67, 1.34, 2.40); K (-0.81, -0.79, 5.22); K (1.68, -0.25, 2.60); F (-0.76, -1.03, 2.71); K (0.78, 1.87, -0.24); F (1.59, -0.54, 0.10); F (-1.62, 0.96, -0.11); F (0.73, 1.43, -2.72); K (-1.69, 0.62, -2.62); K (-0.80, -1.45, 0.23); K (1.68, -0.93, -2.39); F (-0.75, -1.74, -2.27); K (0.77, 1.18, -5.23); F (1.62, -1.24, -4.90); F (-1.62, 0.21, -5.12); F (-0.67, -2.40, -7.24); K (-1.61, -0.17, -7.58); K (-0.78, -2.20, -4.75); K (1.64, -1.60, -7.36); F (0.70, 0.64, -7.67)

(NaI)12 clusters by shape (from a machine-learned potential, ±0.4 kcal/mol)

shape                         neighbours per atom  length × width × height (Å)  energy above the lowest of the shapes tried (kcal/mol)
block of 2 × 3 × 4 atoms      3.8                  9.5 × 6.5 × 3.5              0.0
stack of 4 rings of 6 atoms   3.5                  9.4 × 6.5 × 5.7              8.3
stack of 2 rings of 12 atoms  3.0                  11.2 × 11.1 × 3.5            42.7
stack of 3 rings of 8 atoms   3.3                  7.6 × 7.6 × 6.3              22.1
hollow cage                   3.0                  8.5 × 8.4 × 8.2              24.2
block of 2 × 2 × 6 atoms      3.7                  15.2 × 3.5 × 3.5             6.5

Lowest (Å):
Na 0.300 0.179 0.244
I -0.206 -0.118 3.183
Na 0.193 0.049 6.252
I -0.132 0.029 9.295
I -0.249 3.117 -0.082
Na 0.048 3.109 3.069
I -0.120 3.102 6.152
Na 0.168 3.092 9.235
Na 0.315 6.050 0.260
I -0.186 6.334 3.199
Na 0.211 6.154 6.269
I -0.112 6.157 9.312
I 3.233 0.044 0.001
Na 2.911 0.047 3.045
I 3.308 -0.132 6.115
Na 2.803 0.148 9.055
Na 2.946 3.108 0.079
I 3.233 3.099 3.162
Na 3.066 3.093 6.247
I 3.364 3.080 9.398
I 3.251 6.169 0.015
Na 2.930 6.153 3.059
I 3.328 6.315 6.130
Na 2.822 6.019 9.069

(RbCl)10 clusters by shape (±1.7 kJ/mol)

| shape | neighbours per atom | length × width × height (Å) | energy above the lowest of the shapes tried (kJ/mol) |
| --- | --- | --- | --- |
| hollow cage | 3.0 | 9.3 × 9.1 × 6.3 | 105 |
| stack of 2 rings of 10 atoms | 3.0 | 10.0 × 9.5 × 3.2 | 131 |
| block of 2 × 2 × 5 atoms | 3.6 | 12.6 × 3.3 × 3.2 | 0 |

Lowest (Å):
Cl 1.547 1.436 6.321
Rb -1.528 1.437 6.295
Rb 1.531 -1.639 6.250
Cl -1.545 -1.639 6.275
Rb 1.618 1.552 3.185
Cl -1.583 1.550 3.184
Cl 1.606 -1.648 3.136
Cl 1.598 1.592 0.018
Rb 1.599 -1.584 -0.026
Rb -1.597 -1.649 3.138
Rb -1.577 1.585 0.021
Cl -1.576 -1.592 -0.021
Rb 1.602 1.640 -3.148
Cl -1.600 1.627 -3.142
Cl 1.600 -1.560 -3.189
Cl 1.526 1.617 -6.285
Rb 1.526 -1.459 -6.301
Rb -1.603 -1.573 -3.180
Rb -1.550 1.593 -6.255
Cl -1.549 -1.483 -6.316

(RbCl)3 clusters by shape (from a machine-learned potential, ±0.017 eV)

shape       neighbours per atom  length × width × height (Å)  energy above the lowest (eV)
flat sheet  2.3                  6.1 × 3.3 × 0.0              0.00
chain       1.7                  14.9 × 0.1 × 0.0             1.47
flat ring   2.0                  5.9 × 5.2 × 0.0              0.08

Lowest (Å):
atom,x,y,z
Rb,0.014,0.167,0.255
Cl,0.033,0.008,3.280
Rb,0.035,0.180,6.303
Cl,0.013,3.098,0.212
Rb,-0.014,3.284,3.274
Cl,0.022,3.110,6.337